## Enthalpies of isomers (computed, isolated molecules, 298.15 K)

### C3H3BN4O4 (±2 kJ/mol)

| isomer | relative enthalpy (kJ/mol) |
| --- | --- |
| O=[N+]([O-])c1ncnc(B(O)O)n1 | 0.0 |
| O=[N+]([O-])c1nnncc1B(O)O | 169.8 |

### C6H10O5S (±0.9 kJ/mol)

| isomer | relative enthalpy (kJ/mol) |
| --- | --- |
| CS(=O)(=O)[C@H]1C[C@H](C(=O)O)CO1 | 0.0 |
| CS(=O)(=O)[C@H]1C[C@@H](C(=O)O)CO1 | 6.4 |

### C18H21NO2S (±1.3 kJ/mol)

| isomer | relative enthalpy (kJ/mol) |
| --- | --- |
| O=[N+]([O-])[C@H]1CSCCC[C@@H](Cc2ccc3ccccc3c2)C1 | 0.0 |
| O=[N+]([O-])[C@H]1CSCCC[C@H](Cc2ccc3ccccc3c2)C1 | 0.5 |

### C11H20S2 (±2 kJ/mol)

| isomer | relative enthalpy (kJ/mol) |
| --- | --- |
| C1CCC(CS[C@H]2CCCS2)CC1 | 0.0 |
| C1CCC[C@H]2CSSCC[C@@H]2CC1 | 31.3 |

### C6H8O2 (±0.8 kJ/mol)

| isomer | relative enthalpy (kJ/mol) |
| --- | --- |
| C#CCC/C(O)=C/O | 0.0 |
| C#CCC/C(O)=C\O | 16.9 |

### C20H25NO2S (±4 kJ/mol)

| isomer | relative enthalpy (kJ/mol) |
| --- | --- |
| CC(C)c1ccc(NC(=O)[C@H]2[C@H](CO)CC[C@@H]2S)c2ccccc12 | 0.0 |
| O=S(=O)(N[C@H]1CCCC[C@H]2CCC[C@@H]21)c1cccc2ccccc12 | 68.0 |
| O=S(=O)(c1cc[nH]c1)c1ccccc1C[C@H]1CCCC[C@H]2CC[C@@H]21 | 204.9 |